Reaction energies (calculated, isolated molecules, 298.15 K, ±0.6 kcal/mol):

reaction	type	heat of reaction (kcal/mol)	ΔG (kcal/mol)
C=NC(=O)CC#CC + chlorine, ClCl → C=NC(=O)CC#CCCl + hydrogen chloride, Cl	chlorination of a saturated carbon	-23.7	-22.6
C=NC(=O)CC#CC + hydrogen, [H][H] → C=NC(=O)CC=CC	hydrogenation of the C#C bond to C=C	-39.9	-30.1
C=NC(=O)CC#CC + chlorine, ClCl → C=NC(=O)C(Cl)C#CC + hydrogen chloride, Cl	chlorination of a saturated carbon	-23.8	-23.2
C=NC(=O)CC#CC + hydrogen, [H][H] → CC#CCC(=O)NC	hydrogenation of the C=N bond	-39.5	-31.2